Reaction enthalpies from bond strengths (calculated, isolated molecules, 298.15 K, bond dissociation enthalpies in kcal/mol, ±0.5 kcal/mol):

Oc1csc(C(F)(F)F)n1 + O (water) → OO (hydrogen peroxide) + FC(F)(F)c1nccs1
Broken: O-C in Oc1csc(C(F)(F)F)n1 115.3, O-H in O (water) 118.6
Formed: O-O in OO (hydrogen peroxide) 50.1, C-H in FC(F)(F)c1nccs1 114.7
ΔH = 233.9 - 164.8 = 69.1 kcal/mol

Oc1csc(O)n1 + C (methane) → COc1csc(O)n1 + [H][H] (hydrogen)
Broken: O-H in Oc1csc(O)n1 80.2, C-H in C (methane) 104.7
Formed: O-C in COc1csc(O)n1 56.8, H-H in [H][H] (hydrogen) 104.1
ΔH = 184.9 - 160.9 = 24.0 kcal/mol

Oc1csc(S)n1 + Br (hydrogen bromide) → Sc1nc(Br)cs1 + O (water)
Broken: C-O in Oc1csc(S)n1 115.2, Br-H in Br (hydrogen bromide) 87.2
Formed: C-Br in Sc1nc(Br)cs1 81.9, O-H in O (water) 118.6
ΔH = 202.4 - 200.5 = 1.9 kcal/mol